Distorted molecules, calculated forces (kJ/mol/Å, ±0.9) and positions (Å). Atoms in the order of the SMILES, hydrogens last

CC(C)(C)[C@H](F)CBr:

Energy above the relaxed shape: 23.3 kJ/mol

atom	Fx (kJ/mol/Å)	Fy (kJ/mol/Å)	Fz (kJ/mol/Å)	x (Å)	y (Å)	z (Å)
C1	-18.4	-294.3	11.7	1.107	0.657	1.440
C2	-33.3	19.1	84.7	0.445	-0.001	0.196
C3	48.8	-79.3	-18.1	1.173	0.464	-1.055
C4	-7.0	109.8	6.4	0.417	-1.533	0.330
C5	-77.8	159.6	-92.6	-0.982	0.514	0.185
F6	20.5	-2.6	-7.7	-1.640	0.220	1.372
C7	-4.1	-62.1	46.1	-1.842	-0.014	-0.951
Br8	-28.8	24.8	16.4	-3.524	0.901	-1.140
H9	0.6	20.0	5.8	2.128	0.267	1.498
H10	41.3	78.1	-39.7	0.566	0.248	2.324
H11	-18.3	127.7	4.9	1.135	1.706	1.388
H12	-52.6	8.5	-19.8	2.248	0.221	-0.938
H13	23.1	24.1	37.1	0.798	-0.031	-1.970
H14	-6.4	31.5	-9.5	1.094	1.535	-1.169
H15	-41.8	-37.5	-67.7	0.033	-1.979	-0.557
H16	133.0	-50.4	17.2	1.404	-1.879	0.439
H17	-31.1	7.0	27.1	-0.144	-1.877	1.182
H18	3.4	-92.7	35.2	-0.965	1.638	0.072
H19	38.0	-9.3	-21.3	-1.388	0.113	-1.915
H20	10.8	17.9	-16.3	-2.101	-1.059	-0.765

Bond to hydrogen, length, relaxed length, force on H away from its neighbour:
C1–H9 1.094 1.091 -6.3
C1–H10 1.114 1.087 -80.2
C1–H11 1.051 1.090 126.8
C3–H12 1.108 1.090 -55.0
C3–H13 1.106 1.089 -49.3
C3–H14 1.080 1.091 32.7
C4–H15 1.064 1.090 87.2
C4–H16 1.052 1.090 143.2
C4–H17 1.077 1.090 35.4
C5–H18 1.130 1.093 -95.7
C7–H19 1.073 1.085 34.1
C7–H20 1.093 1.084 -22.5

CC#C/C(C[N+](=O)[O-])=N\O:

Energy above the relaxed shape: 441.4 kJ/mol

atom	Fx (kJ/mol/Å)	Fy (kJ/mol/Å)	Fz (kJ/mol/Å)	x (Å)	y (Å)	z (Å)
C1	149.2	298.8	250.9	-1.776	-0.144	-2.563
C2	-71.1	-120.7	-49.7	-0.745	0.126	-1.537
C3	201.6	27.4	403.5	0.070	0.157	-0.660
C4	491.0	-16.3	-206.3	0.897	0.201	0.606
C5	-879.0	42.9	-216.0	0.600	0.745	1.841
N6	-451.8	86.6	-133.6	-0.511	-0.285	2.571
O7	380.1	-146.8	-111.3	-1.560	0.262	3.164
O8	61.3	95.4	130.0	-0.572	-1.414	2.072
N9	-835.3	114.7	166.1	2.342	-0.010	0.563
O10	907.8	-313.4	-362.0	2.345	-0.417	-0.664
H11	92.7	-226.0	-215.5	-1.347	-0.701	-3.286
H12	-95.5	1.7	-27.7	-2.608	-0.554	-2.044
H13	-155.5	17.6	-47.0	-1.780	0.860	-2.970
H14	614.2	30.2	545.9	1.170	0.719	2.574
H15	7.7	25.2	23.3	-0.033	1.622	1.799
H16	-417.4	82.8	-150.5	3.443	-0.717	-0.629

Bond to hydrogen, length, relaxed length, force on H away from its neighbour:
C1–H11 1.008 1.088 318.8
C1–H12 1.063 1.088 60.6
C1–H13 1.083 1.087 34.5
C5–H14 0.929 1.087 806.8
C5–H15 1.082 1.085 15.0
O10–H16 1.139 0.960 -428.9

O=CN(CBr)CC(=O)O:

Energy above the relaxed shape: 50.8 kJ/mol

atom	Fx (kJ/mol/Å)	Fy (kJ/mol/Å)	Fz (kJ/mol/Å)	x (Å)	y (Å)	z (Å)
O1	-1.9	1.3	-0.3	-1.336	-0.697	2.242
C2	0.3	1.3	-0.3	-1.571	-0.054	1.247
N3	-11.9	12.2	9.7	-0.642	0.259	0.288
C4	0.6	-0.6	9.6	-0.989	1.083	-0.802
Br5	-0.5	-0.4	-1.4	-0.431	2.967	-0.540
C6	-16.3	-47.6	-77.4	0.737	-0.091	0.501
C7	579.3	422.9	906.7	1.193	-1.097	-0.611
O8	-482.3	-341.7	-739.8	0.616	-1.484	-1.470
O9	-100.3	-20.4	-84.5	2.520	-1.392	-0.283
H10	-3.2	-0.5	-0.3	-2.568	0.336	1.002
H11	-0.2	2.7	-2.3	-0.496	0.771	-1.713
H12	-0.8	0.2	-1.6	-2.064	1.118	-0.928
H13	2.1	-10.9	-13.2	1.367	0.801	0.483
H14	3.9	-12.1	-13.8	0.820	-0.546	1.487
H15	31.0	-6.2	9.0	2.793	-2.006	-0.977

Bond to hydrogen, length, relaxed length, force on H away from its neighbour:
C2–H10 1.098 1.098 2.8
C4–H11 1.082 1.082 1.1
C4–H12 1.083 1.083 1.0
C6–H13 1.092 1.092 -7.5
C6–H14 1.089 1.089 -7.1
O9–H15 0.966 0.966 6.2

C#C/C=C/C=N\C=O:

Energy above the relaxed shape: 26.0 kJ/mol

atom	Fx (kJ/mol/Å)	Fy (kJ/mol/Å)	Fz (kJ/mol/Å)	x (Å)	y (Å)	z (Å)
C1	2.7	-16.5	-16.4	-0.207	3.253	1.440
C2	-6.9	89.6	143.1	-0.291	2.380	0.602
C3	41.2	-22.3	-108.2	-0.462	1.337	-0.303
C4	-87.4	-90.5	-138.8	-0.040	0.078	-0.108
C5	52.1	-2.5	129.6	-0.216	-0.945	-1.190
N6	-81.8	142.8	-48.4	0.071	-2.200	-1.108
C7	420.3	55.7	37.2	0.575	-2.716	0.050
O8	-228.6	-8.6	-65.6	1.740	-2.526	0.456
H9	-0.2	-10.1	-20.2	-0.117	4.002	2.196
H10	-18.3	-21.4	-16.2	-0.827	1.645	-1.273
H11	49.0	-21.4	74.3	0.332	-0.239	0.828
H12	-13.1	19.3	-59.3	-0.636	-0.590	-2.106
H13	-129.0	-113.9	89.0	-0.008	-3.464	0.484

Bond to hydrogen, length, relaxed length, force on H away from its neighbour:
C1–H9 1.068 1.062 -21.4
C3–H10 1.081 1.084 14.6
C4–H11 1.056 1.080 89.5
C5–H12 1.068 1.088 62.4
C7–H13 1.043 1.099 190.8